Computed conformers (isolated molecules, atoms numbered as in the SMILES, hydrogens last, from a machine-learned potential, ±0.1 kcal/mol)

CC#CC1=CCC[C@@H]1C(N)=O:

| conformer | shape | relative energy (kcal/mol) |
| --- | --- | --- |
| 1 | C7-C8-C9-N10 -179°; C8-C9-N10-H21 19° | 0.00 |
| 2 | C7-C8-C9-N10 179°; C8-C9-N10-H21 20° | 0.00 |
| 3 | C7-C8-C9-N10 -91°; C8-C9-N10-H21 -175° | 1.07 |

CC#CC1=CCC[C@@H]1Oc1ccccc1:

| conformer | shape | relative energy (kcal/mol) |
| --- | --- | --- |
| 1 | C7-C8-O9-C10 81°; C8-O9-C10-C11 176° | 0.00 |
| 2 | C7-C8-O9-C10 153°; C8-O9-C10-C11 -169° | 0.38 |
| 3 | C7-C8-O9-C10 80°; C8-O9-C10-C11 176° | 0.57 |
| 4 | C7-C8-O9-C10 78°; C8-O9-C10-C11 -3° | 0.59 |
| 5 | C7-C8-O9-C10 154°; C8-O9-C10-C11 11° | 0.62 |

CC#CC1=CCC[C@@H]1c1ccc(OC)cc1:

| conformer | shape | relative energy (kcal/mol) |
| --- | --- | --- |
| 1 | C7-C8-C9-C10 110°; C11-C12-O13-C14 -1° | 0.00 |
| 2 | C7-C8-C9-C10 -71°; C11-C12-O13-C14 1° | 0.09 |
| 3 | C7-C8-C9-C10 -69°; C11-C12-O13-C14 0° | 0.11 |
| 4 | C7-C8-C9-C10 -64°; C11-C12-O13-C14 1° | 0.52 |

CC#C[C@@H]1CCC=C1C1CC1:

| conformer | shape | relative energy (kcal/mol) |
| --- | --- | --- |
| 1 | C7-C8-C9-C10 84° | 0.00 |
| 2 | C7-C8-C9-C10 -21° | 0.38 |
| 3 | C7-C8-C9-C10 91° | 0.47 |
| 4 | C7-C8-C9-C10 -15° | 0.50 |

CC#C[C@@H]1CCC=C1C1CCC1:

| conformer | shape | relative energy (kcal/mol) |
| --- | --- | --- |
| 1 | C7-C8-C9-C10 5° | 0.00 |
| 2 | C7-C8-C9-C10 9° | 0.34 |
| 3 | C7-C8-C9-C10 103° | 0.95 |
| 4 | C7-C8-C9-C10 122° | 0.96 |
| 5 | C7-C8-C9-C10 -160° | 2.93 |

CC#C[C@@H]1CCC=C1C=O:

| conformer | shape | relative energy (kcal/mol) |
| --- | --- | --- |
| 1 | C7-C8-C9-O10 179° | 0.00 |
| 2 | C7-C8-C9-O10 -3° | 1.72 |
| 3 | C7-C8-C9-O10 8° | 2.03 |